**Calculated conformers (isolated molecules, atoms numbered as in the SMILES, hydrogens last, ±0.4 kJ/mol)**

C[Si](C)(C)/C(=N/O)c1cccc2c1ccc1ncncc12

| conformer | shape | energy above the lowest (kJ/mol) |
| --- | --- | --- |
| 1 | C1-Si2-C5-N6 118°; C5-N6-O7-H31 179°; Si2-C5-C8-C9 76° | 0.00 |
| 2 | C1-Si2-C5-N6 -128°; C5-N6-O7-H31 179°; Si2-C5-C8-C9 75° | 0.18 |

N#CC(O)(O)C[N+](=O)[O-]

| conformer | shape | energy above the lowest (kJ/mol) |
| --- | --- | --- |
| 1 | C2-C3-O4-H10 164°; C2-C3-O5-H11 72°; C2-C3-C6-N7 176°; C3-C6-N7-O8 -132°; hydrogen bond O4-H···O9 1.93 Å | 0.00 |
| 2 | C2-C3-O4-H10 68°; C2-C3-O5-H11 73°; C2-C3-C6-N7 -58°; C3-C6-N7-O8 149°; hydrogen bond O4-H···O9 2.00 Å | 6.21 |
| 3 | C2-C3-O4-H10 48°; C2-C3-O5-H11 -31°; C2-C3-C6-N7 -69°; C3-C6-N7-O8 -132° | 19.37 |
| 4 | C2-C3-O4-H10 169°; C2-C3-O5-H11 -47°; C2-C3-C6-N7 -71°; C3-C6-N7-O8 -123° | 19.84 |
| 5 | C2-C3-O4-H10 54°; C2-C3-O5-H11 -52°; C2-C3-C6-N7 180°; C3-C6-N7-O8 -91° | 29.27 |

13
N#CC(O)(O)C[N+](=O)[O-] conformer 1, 0.00 kJ/mol
N -1.027 -0.547 -2.922
C -0.453 -0.322 -1.945
C 0.247 -0.079 -0.655
O 1.013 1.059 -0.835
O 1.005 -1.193 -0.286
C -0.829 0.056 0.426
N -0.194 0.212 1.768
O -0.605 -0.484 2.671
O 0.689 1.060 1.872
H 1.258 1.364 0.052
H 1.767 -1.238 -0.872
H -1.426 0.946 0.252
H -1.445 -0.834 0.474

13
N#CC(O)(O)C[N+](=O)[O-] conformer 2, 6.21 kJ/mol
N -1.793 -2.024 0.284
C -1.307 -0.996 0.077
C -0.662 0.326 -0.202
O -0.877 1.196 0.859
O -1.192 0.889 -1.351
C 0.815 0.126 -0.536
N 1.561 -0.570 0.553
O 2.499 -1.265 0.222
O 1.201 -0.371 1.710
H -0.374 0.859 1.613
H -2.082 1.193 -1.144
H 0.939 -0.467 -1.434
H 1.271 1.106 -0.651

13
N#CC(O)(O)C[N+](=O)[O-] conformer 3, 19.37 kJ/mol
N -2.740 0.309 0.015
C -1.602 0.230 -0.172
C -0.176 0.200 -0.584
O -0.094 -0.257 -1.902
O 0.406 1.452 -0.398
C 0.671 -0.800 0.188
N 0.844 -0.388 1.608
O 1.975 -0.414 2.059
O -0.166 -0.081 2.220
H -0.732 0.215 -2.446
H -0.248 2.147 -0.514
H 0.206 -1.781 0.190
H 1.655 -0.833 -0.264

13
N#CC(O)(O)C[N+](=O)[O-] conformer 4, 19.84 kJ/mol
N 1.733 -1.731 -1.457
C 1.206 -1.038 -0.698
C 0.607 -0.128 0.308
O 1.063 -0.606 1.541
O 0.972 1.195 0.080
C -0.920 -0.155 0.300
N -1.477 0.489 -0.924
O -2.246 1.420 -0.762
O -1.125 0.024 -1.994
H 0.833 0.055 2.204
H 1.922 1.238 -0.068
H -1.279 -1.179 0.323
H -1.288 0.414 1.147

CCc1cc(NC(C)=O)c(C)c(/C(=C/N)C(N)=O)c1

| conformer | shape | energy above the lowest (kJ/mol) |
| --- | --- | --- |
| 1 | C1-C2-C3-C4 -81°; C4-C5-N6-C7 5°; C5-N6-C7-C8 -178°; C10-C12-C13-C14 114°; C13-C14-N15-H34 -2°; hydrogen bond N15-H···O18 1.92 Å | 0.00 |
| 2 | C1-C2-C3-C4 87°; C4-C5-N6-C7 -11°; C5-N6-C7-C8 -176°; C10-C12-C13-C14 -113°; C13-C14-N15-H34 -176°; hydrogen bond N15-H···O18 1.92 Å | 0.07 |
| 3 | C1-C2-C3-C4 -82°; C4-C5-N6-C7 4°; C5-N6-C7-C8 -178°; C10-C12-C13-C14 -114°; C13-C14-N15-H34 -174°; hydrogen bond N15-H···O18 1.92 Å | 0.10 |
| 4 | C1-C2-C3-C4 -179°; C4-C5-N6-C7 2°; C5-N6-C7-C8 -180°; C10-C12-C13-C14 -114°; C13-C14-N15-H34 175°; hydrogen bond N15-H···O18 1.92 Å | 3.60 |
| 5 | C1-C2-C3-C4 87°; C4-C5-N6-C7 -119°; C5-N6-C7-C8 173°; C10-C12-C13-C14 -63°; C13-C14-N15-H34 4°; hydrogen bond N15-H···O18 1.91 Å | 7.08 |

COc1ncc(S(C)(=O)=O)o1

| conformer | shape | energy above the lowest (kJ/mol) |
| --- | --- | --- |
| 1 | C1-O2-C3-N4 -1°; C5-C6-S7-C8 -115° | 0.00 |
| 2 | C1-O2-C3-N4 -179°; C5-C6-S7-C8 -110° | 12.31 |

18
COc1ncc(S(C)(=O)=O)o1 conformer 1, 0.00 kJ/mol
C -0.854 3.325 -1.296
O -1.149 2.272 -0.364
C -0.238 1.330 -0.323
N 0.859 1.223 -1.004
C 1.400 0.028 -0.549
C 0.583 -0.501 0.387
S 0.716 -1.925 1.376
C -0.606 -2.942 0.807
O 0.441 -1.572 2.732
O 1.959 -2.523 1.001
O -0.498 0.342 0.547
H 0.084 3.804 -1.029
H -1.682 4.018 -1.213
H -0.783 2.919 -2.302
H 2.332 -0.365 -0.911
H -0.436 -3.195 -0.235
H -1.540 -2.404 0.944
H -0.589 -3.833 1.431

18
COc1ncc(S(C)(=O)=O)o1 conformer 2, 12.31 kJ/mol
C -0.678 3.052 0.568
O -1.112 2.109 1.558
C -0.963 0.838 1.263
N -1.315 -0.156 2.013
C -0.950 -1.264 1.269
C -0.397 -0.865 0.102
S 0.205 -1.738 -1.273
C 1.950 -1.504 -1.187
O -0.086 -3.111 -1.003
O -0.261 -1.095 -2.460
O -0.395 0.517 0.082
H -1.196 2.883 -0.372
H 0.396 2.974 0.418
H -0.932 4.024 0.972
H -1.115 -2.270 1.608
H 2.162 -0.439 -1.235
H 2.365 -2.010 -2.056
H 2.322 -1.946 -0.268

C=CCOCOCc1ccncc1

| conformer | shape | energy above the lowest (kJ/mol) |
| --- | --- | --- |
| 1 | C1-C2-C3-O4 121°; C2-C3-O4-C5 -73°; C3-O4-C5-O6 -67°; O4-C5-O6-C7 -63°; C5-O6-C7-C8 -69° | 0.00 |
| 2 | C1-C2-C3-O4 119°; C2-C3-O4-C5 -71°; C3-O4-C5-O6 -65°; O4-C5-O6-C7 -63°; C5-O6-C7-C8 -174° | 0.03 |
| 3 | C1-C2-C3-O4 0°; C2-C3-O4-C5 178°; C3-O4-C5-O6 -67°; O4-C5-O6-C7 -60°; C5-O6-C7-C8 -65° | 0.64 |
| 4 | C1-C2-C3-O4 0°; C2-C3-O4-C5 179°; C3-O4-C5-O6 -67°; O4-C5-O6-C7 -63°; C5-O6-C7-C8 -170° | 0.94 |
| 5 | C1-C2-C3-O4 -129°; C2-C3-O4-C5 -176°; C3-O4-C5-O6 -67°; O4-C5-O6-C7 -63°; C5-O6-C7-C8 -68° | 1.33 |

C=C[C@H](N/C=C/C#N)NC(C)=O

| conformer | shape | energy above the lowest (kJ/mol) |
| --- | --- | --- |
| 1 | C1-C2-C3-N4 153°; C2-C3-N4-C5 -65°; C3-N4-C5-C6 16°; C2-C3-N9-C10 -167°; C3-N9-C10-C11 -174° | 0.00 |
| 2 | C1-C2-C3-N4 -15°; C2-C3-N4-C5 -68°; C3-N4-C5-C6 -151°; C2-C3-N9-C10 -170°; C3-N9-C10-C11 -175° | 0.49 |
| 3 | C1-C2-C3-N4 -121°; C2-C3-N4-C5 161°; C3-N4-C5-C6 8°; C2-C3-N9-C10 -117°; C3-N9-C10-C11 180° | 1.94 |
| 4 | C1-C2-C3-N4 -119°; C2-C3-N4-C5 163°; C3-N4-C5-C6 152°; C2-C3-N9-C10 70°; C3-N9-C10-C11 180°; hydrogen bond N4-H···O12 2.23 Å | 5.29 |
| 5 | C1-C2-C3-N4 -113°; C2-C3-N4-C5 78°; C3-N4-C5-C6 -156°; C2-C3-N9-C10 69°; C3-N9-C10-C11 -177°; hydrogen bond N4-H···O12 2.17 Å | 7.56 |